**Conformers, calculated (isolated molecules, atoms numbered as in the SMILES, hydrogens last, ±0.1 kcal/mol)**

C#Cc1ccc(-c2ccc(C#N)cc2)cc1:

conformer	shape	ΔE (kcal/mol)
1	C5-C6-C7-C8 -142°	0.00
2	C5-C6-C7-C8 1°	1.88

C#Cc1ccc(CC(=O)O)cc1:

conformer	shape	ΔE (kcal/mol)
1	C5-C6-C7-C8 -99°; C6-C7-C8-O9 -94°; C7-C8-O10-H18 -176°	0.00
2	C5-C6-C7-C8 89°; C6-C7-C8-O9 0°; C7-C8-O10-H18 -180°	0.39
3	C5-C6-C7-C8 -87°; C6-C7-C8-O9 163°; C7-C8-O10-H18 4°	3.43
4	C5-C6-C7-C8 -89°; C6-C7-C8-O9 0°; C7-C8-O10-H18 0°	5.57

C#Cc1ccc(CO)cc1:

conformer	shape	ΔE (kcal/mol)
1	C5-C6-C7-O8 -176°; C6-C7-O8-H16 -179°	0.00
2	C5-C6-C7-O8 -89°; C6-C7-O8-H16 0°	0.33

C#Cc1ccc(NC(C)=O)cc1:

conformer	shape	ΔE (kcal/mol)
1	C5-C6-N7-C8 3°; C6-N7-C8-C9 177°	0.00
2	C5-C6-N7-C8 1°; C6-N7-C8-C9 -1°	3.71

C#Cc1ccc(P(=O)(OC)OC)cc1:

conformer	shape	ΔE (kcal/mol)
1	C5-C6-P7-O8 0°; C6-P7-O9-C10 177°; C6-P7-O11-C12 -82°	0.00
2	C5-C6-P7-O8 176°; C6-P7-O9-C10 -179°; C6-P7-O11-C12 83°	0.00
3	C5-C6-P7-O8 180°; C6-P7-O9-C10 77°; C6-P7-O11-C12 -76°	0.40
4	C5-C6-P7-O8 -154°; C6-P7-O9-C10 -59°; C6-P7-O11-C12 -79°	1.91

C=C(C)c1ccc(B(O)O)cc1:

conformer	shape	ΔE (kcal/mol)
1	C1-C2-C4-C5 -154°; C6-C7-B8-O9 -179°; C7-B8-O9-H20 180°; C7-B8-O10-H21 0°	0.00
2	C1-C2-C4-C5 -154°; C6-C7-B8-O9 -179°; C7-B8-O9-H20 180°; C7-B8-O10-H21 -180°	2.05
3	C1-C2-C4-C5 -154°; C6-C7-B8-O9 -179°; C7-B8-O9-H20 0°; C7-B8-O10-H21 0°	2.92